Calculated positions (pm), a relaxed molecule. Atoms in the order of the SMILES, hydrogens last

## NC[C@H](Cc1ccc(C(F)(F)F)cc1)N=O

Double bond: N15=O16
Aromatic bonds: C5:C6, C5:C14, C6:C7, C7:C8, C8:C13, C13:C14

Angles: N1–C2–C3 111°, C2–C3–C4 114°, C2–C3–N15 108°, C4–C3–N15 106°, C3–C4–C5 111°, C4–C5–C6 121°, C4–C5–C14 120°, C6–C5–C14 119°, C5–C6–C7 121°, C6–C7–C8 120°, C7–C8–C9 120°, C7–C8–C13 120°, C9–C8–C13 120°, C8–C9–F10 112°, C8–C9–F11 112°, C8–C9–F12 112°, F10–C9–F11 107°, F10–C9–F12 107°, F11–C9–F12 107°, C8–C13–C14 120°, C5–C14–C13 121°, C3–N15–O16 113°

27
NC[C@H](Cc1ccc(C(F)(F)F)cc1)N=O
N 278.6 -135.3 -50.6
C 241.6 0.4 -89.6
C 134.3 -1.2 -197.4
C 11.8 -87.1 -163.0
C -58.5 -35.7 -40.6
C -29.0 -87.4 85.5
C -91.4 -37.3 199.0
C -184.1 65.7 187.0
C -254.5 117.1 308.8
F -288.0 246.1 296.8
F -368.2 49.9 332.5
F -179.3 105.5 418.8
C -215.0 118.0 61.9
C -152.0 67.3 -51.0
N 194.3 -61.9 -319.4
O 159.0 -8.7 -421.8
H 322.2 -182.7 -128.7
H 346.7 -132.6 24.0
H 201.2 51.8 -2.4
H 325.6 60.2 -126.5
H 102.9 100.4 -222.3
H 44.2 -190.0 -147.3
H -55.7 -84.9 -248.6
H 44.5 -166.3 94.0
H -67.8 -77.5 296.5
H -287.1 197.9 53.0
H -176.0 108.0 -148.4